**Effects of one substituent (computed, gas phase, 298.15 K, ±0.5 kcal/mol)**

Bond dissociation enthalpy

| substituent | molecule | product | bond dissociation enthalpy (kcal/mol) |
| --- | --- | --- | --- |
| fluoro | CCC(O)C(=O)OCF | CCC(O)[C]=O + [O]CF | 95.7 |
| bromo | CCC(O)C(=O)OCBr | CCC(O)[C]=O + [O]CBr | 97.3 |
| acetoxy | CCC(O)C(=O)OCOC(C)=O | CCC(O)[C]=O + CC(=O)OC[O] | 97.7 |
| chloro | CCC(O)C(=O)OCCl | CCC(O)[C]=O + [O]CCl | 97.7 |
| methylthio | CCC(O)C(=O)OCSC | CCC(O)[C]=O + CSC[O] | 98.5 |
| methoxy | CCC(O)C(=O)OCOC | CCC(O)[C]=O + COC[O] | 98.6 |
| carbamoyl | CCC(O)C(=O)OCC(N)=O | CCC(O)[C]=O + NC(=O)C[O] | 99.1 |
| nitro | CCC(O)C(=O)OC[N+](=O)[O-] | CCC(O)[C]=O + [O]C[N+](=O)[O-] | 99.8 |
| hydroxy | CCC(O)C(=O)OCO | CCC(O)[C]=O + [O]CO | 100.4 |
| acetyl | CCC(O)C(=O)OCC(C)=O | CCC(O)[C]=O + CC(=O)C[O] | 100.6 |
| trifluoromethyl | CCC(O)C(=O)OCC(F)(F)F | CCC(O)[C]=O + [O]CC(F)(F)F | 100.8 |
| cyano | CCC(O)C(=O)OCC#N | CCC(O)[C]=O + N#CC[O] | 100.8 |
| methylsulfonyl | CCC(O)C(=O)OCS(C)(=O)=O | CCC(O)[C]=O + CS(=O)(=O)C[O] | 100.9 |
| mercapto | CCC(O)C(=O)OCS | CCC(O)[C]=O + [O]CS | 100.9 |
| hydroxymethyl | CCC(O)C(=O)OCCO | CCC(O)[C]=O + [O]CCO | 101.2 |
| ethynyl | C#CCOC(=O)C(O)CC | C#CC[O] + CCC(O)[C]=O | 101.3 |
| formyl | CCC(O)C(=O)OCC=O | CCC(O)[C]=O + [O]CC=O | 101.4 |
| aminomethyl | CCC(O)C(=O)OCCN | CCC(O)[C]=O + NCC[O] | 101.5 |
| tert-butyl | CCC(O)C(=O)OCC(C)(C)C | CCC(O)[C]=O + CC(C)(C)C[O] | 101.5 |
| vinyl | C=CCOC(=O)C(O)CC | C=CC[O] + CCC(O)[C]=O | 101.6 |
| isopropyl | CCC(O)C(=O)OCC(C)C | CCC(O)[C]=O + CC(C)C[O] | 101.7 |
| H | CCC(O)C(=O)OC | CCC(O)[C]=O + C[O] | 101.7 |
| ethyl | CCCOC(=O)C(O)CC | CCC[O] + CCC(O)[C]=O | 101.8 |
| dimethylamino | CCC(O)C(=O)OCN(C)C | CCC(O)[C]=O + CN(C)C[O] | 101.8 |
| methyl | CCOC(=O)C(O)CC | CC[O] + CCC(O)[C]=O | 101.9 |
| cyclopropyl | CCC(O)C(=O)OCC1CC1 | CCC(O)[C]=O + [O]CC1CC1 | 101.9 |
| acetamido | CCC(O)C(=O)OCNC(C)=O | CCC(O)[C]=O + CC(=O)NC[O] | 102.2 |
| carboxy | CCC(O)C(=O)OCC(=O)O | CCC(O)[C]=O + [O]CC(=O)O | 102.3 |
| amino | CCC(O)C(=O)OCN | CCC(O)[C]=O + NC[O] | 102.3 |
| phenyl | CCC(O)C(=O)OCc1ccccc1 | CCC(O)[C]=O + [O]Cc1ccccc1 | 102.4 |
| benzyl | CCC(O)C(=O)OCCc1ccccc1 | CCC(O)[C]=O + [O]CCc1ccccc1 | 102.9 |
| methoxycarbonyl | CCC(O)C(=O)OCC(=O)OC | CCC(O)[C]=O + COC(=O)C[O] | 103.5 |

Hydrolysis of the C(=O)-O bond with O

| substituent | molecule | product | reaction enthalpy (kcal/mol) |
| --- | --- | --- | --- |
| nitro | O=C(NC[N+](=O)[O-])OC[N+](=O)[O-] | O=C(O)NC[N+](=O)[O-] + O=[N+]([O-])CO | -0.6 |
| cyano | N#CCNC(=O)OC[N+](=O)[O-] | N#CCNC(=O)O + O=[N+]([O-])CO | -0.3 |
| bromo | O=C(NCBr)OC[N+](=O)[O-] | O=C(O)NCBr + O=[N+]([O-])CO | -0.3 |
| chloro | O=C(NCCl)OC[N+](=O)[O-] | O=C(O)NCCl + O=[N+]([O-])CO | -0.3 |
| fluoro | O=C(NCF)OC[N+](=O)[O-] | O=C(O)NCF + O=[N+]([O-])CO | -0.2 |
| hydroxy | O=C(NCO)OC[N+](=O)[O-] | O=C(O)NCO + O=[N+]([O-])CO | -0.1 |
| trifluoromethyl | O=C(NCC(F)(F)F)OC[N+](=O)[O-] | O=C(O)NCC(F)(F)F + O=[N+]([O-])CO | -0.1 |
| mercapto | O=C(NCS)OC[N+](=O)[O-] | O=C(O)NCS + O=[N+]([O-])CO | 0.1 |
| amino | NCNC(=O)OC[N+](=O)[O-] | NCNC(=O)O + O=[N+]([O-])CO | 0.3 |
| formyl | O=CCNC(=O)OC[N+](=O)[O-] | O=CCNC(=O)O + O=[N+]([O-])CO | 0.3 |
| carboxy | O=C(O)CNC(=O)OC[N+](=O)[O-] | O=C(O)CNC(=O)O + O=[N+]([O-])CO | 0.3 |
| ethynyl | C#CCNC(=O)OC[N+](=O)[O-] | C#CCNC(=O)O + O=[N+]([O-])CO | 0.4 |
| carbamoyl | NC(=O)CNC(=O)OC[N+](=O)[O-] | NC(=O)CNC(=O)O + O=[N+]([O-])CO | 0.4 |
| acetyl | CC(=O)CNC(=O)OC[N+](=O)[O-] | CC(=O)CNC(=O)O + O=[N+]([O-])CO | 0.6 |
| H | CNC(=O)OC[N+](=O)[O-] | CNC(=O)O + O=[N+]([O-])CO | 0.7 |
| tert-butyl | CC(C)(C)CNC(=O)OC[N+](=O)[O-] | CC(C)(C)CNC(=O)O + O=[N+]([O-])CO | 0.7 |
| hydroxymethyl | O=C(NCCO)OC[N+](=O)[O-] | O=C(O)NCCO + O=[N+]([O-])CO | 0.8 |
| methylsulfonyl | CS(=O)(=O)CNC(=O)OC[N+](=O)[O-] | CS(=O)(=O)CNC(=O)O + O=[N+]([O-])CO | 0.9 |
| methoxy | COCNC(=O)OC[N+](=O)[O-] | COCNC(=O)O + O=[N+]([O-])CO | 0.9 |
| methyl | CCNC(=O)OC[N+](=O)[O-] | CCNC(=O)O + O=[N+]([O-])CO | 0.9 |
| cyclopropyl | O=C(NCC1CC1)OC[N+](=O)[O-] | O=C(O)NCC1CC1 + O=[N+]([O-])CO | 1.0 |
| ethyl | CCCNC(=O)OC[N+](=O)[O-] | CCCNC(=O)O + O=[N+]([O-])CO | 1.0 |
| aminomethyl | NCCNC(=O)OC[N+](=O)[O-] | NCCNC(=O)O + O=[N+]([O-])CO | 1.1 |
| acetamido | CC(=O)NCNC(=O)OC[N+](=O)[O-] | CC(=O)NCNC(=O)O + O=[N+]([O-])CO | 1.2 |
| phenyl | O=C(NCc1ccccc1)OC[N+](=O)[O-] | O=C(O)NCc1ccccc1 + O=[N+]([O-])CO | 1.2 |
| vinyl | C=CCNC(=O)OC[N+](=O)[O-] | C=CCNC(=O)O + O=[N+]([O-])CO | 1.2 |
| isopropyl | CC(C)CNC(=O)OC[N+](=O)[O-] | CC(C)CNC(=O)O + O=[N+]([O-])CO | 1.2 |
| methylthio | CSCNC(=O)OC[N+](=O)[O-] | CSCNC(=O)O + O=[N+]([O-])CO | 1.3 |
| dimethylamino | CN(C)CNC(=O)OC[N+](=O)[O-] | CN(C)CNC(=O)O + O=[N+]([O-])CO | 1.6 |
| benzyl | O=C(NCCc1ccccc1)OC[N+](=O)[O-] | O=C(O)NCCc1ccccc1 + O=[N+]([O-])CO | 1.9 |

Proton affinity

| substituent | molecule | product | proton affinity (kcal/mol) |
| --- | --- | --- | --- |
| cyano | C#CN1CC(C#N)CC1=O | C#CN1CC(C#N)CC1=[OH+] | 200.1 |
| nitro | C#CN1CC([N+](=O)[O-])CC1=O | C#CN1CC([N+](=O)[O-])CC1=[OH+] | 201.4 |
| chloro | C#CN1CC(Cl)CC1=O | C#CN1CC(Cl)CC1=[OH+] | 203.7 |
| trifluoromethyl | C#CN1CC(C(F)(F)F)CC1=O | C#CN1CC(C(F)(F)F)CC1=[OH+] | 203.9 |
| fluoro | C#CN1CC(F)CC1=O | C#CN1CC(F)CC1=[OH+] | 205.0 |
| bromo | C#CN1CC(Br)CC1=O | C#CN1CC(Br)CC1=[OH+] | 205.6 |
| methylsulfonyl | C#CN1CC(S(C)(=O)=O)CC1=O | C#CN1CC(S(C)(=O)=O)CC1=[OH+] | 206.1 |
| formyl | C#CN1CC(C=O)CC1=O | C#CN1CC(C=O)CC1=[OH+] | 207.1 |
| mercapto | C#CN1CC(S)CC1=O | C#CN1CC(S)CC1=[OH+] | 207.3 |
| ethynyl | C#CC1CC(=O)N(C#C)C1 | C#CC1CC(=[OH+])N(C#C)C1 | 207.8 |
| carboxy | C#CN1CC(C(=O)O)CC1=O | C#CN1CC(C(=O)O)CC1=[OH+] | 208.0 |
| hydroxy | C#CN1CC(O)CC1=O | C#CN1CC(O)CC1=[OH+] | 209.5 |
| H | C#CN1CCCC1=O | C#CN1CCCC1=[OH+] | 209.5 |
| methylthio | C#CN1CC(SC)CC1=O | C#CN1CC(SC)CC1=[OH+] | 209.9 |
| vinyl | C#CN1CC(C=C)CC1=O | C#CN1CC(C=C)CC1=[OH+] | 210.0 |
| acetyl | C#CN1CC(C(C)=O)CC1=O | C#CN1CC(C(C)=O)CC1=[OH+] | 210.1 |
| methoxycarbonyl | C#CN1CC(C(=O)OC)CC1=O | C#CN1CC(C(=O)OC)CC1=[OH+] | 210.1 |
| acetoxy | C#CN1CC(OC(C)=O)CC1=O | C#CN1CC(OC(C)=O)CC1=[OH+] | 210.2 |
| methyl | C#CN1CC(C)CC1=O | C#CN1CC(C)CC1=[OH+] | 210.6 |
| dimethylamino | C#CN1CC(N(C)C)CC1=O | C#CN1CC(N(C)C)CC1=[OH+] | 210.8 |
| methoxy | C#CN1CC(OC)CC1=O | C#CN1CC(OC)CC1=[OH+] | 210.9 |
| ethyl | C#CN1CC(CC)CC1=O | C#CN1CC(CC)CC1=[OH+] | 211.3 |
| phenyl | C#CN1CC(c2ccccc2)CC1=O | C#CN1CC(c2ccccc2)CC1=[OH+] | 211.3 |
| carbamoyl | C#CN1CC(C(N)=O)CC1=O | C#CN1CC(C(N)=O)CC1=[OH+] | 211.7 |
| cyclopropyl | C#CN1CC(C2CC2)CC1=O | C#CN1CC(C2CC2)CC1=[OH+] | 211.8 |
| isopropyl | C#CN1CC(C(C)C)CC1=O | C#CN1CC(C(C)C)CC1=[OH+] | 211.9 |
| amino | C#CN1CC(N)CC1=O | C#CN1CC(N)CC1=[OH+] | 212.1 |
| tert-butyl | C#CN1CC(C(C)(C)C)CC1=O | C#CN1CC(C(C)(C)C)CC1=[OH+] | 212.7 |
| aminomethyl | C#CN1CC(CN)CC1=O | C#CN1CC(CN)CC1=[OH+] | 213.2 |
| hydroxymethyl | C#CN1CC(CO)CC1=O | C#CN1CC(CO)CC1=[OH+] | 214.5 |
| benzyl | C#CN1CC(Cc2ccccc2)CC1=O | C#CN1CC(Cc2ccccc2)CC1=[OH+] | 214.5 |
| acetamido | C#CN1CC(NC(C)=O)CC1=O | C#CN1CC(NC(C)=O)CC1=[OH+] | 215.4 |